**Bonds broken and formed (calculated, gas phase, 298.15 K, bond dissociation enthalpies in kcal/mol, ±0.6 kcal/mol)**

COC(O)(CCl)Cc1ccc(C(F)(F)F)cc1 + CCl -> COC(C)(O)CCl + FC(F)(F)c1ccc(CCl)cc1
Broken: C-C in COC(O)(CCl)Cc1ccc(C(F)(F)F)cc1 75.0, C-Cl in CCl 83.6
Formed: C-C in COC(C)(O)CCl 87.3, C-Cl in FC(F)(F)c1ccc(CCl)cc1 71.0
ΔH = 158.6 - 158.3 = 0.3 kcal/mol

CC(Cl)CCc1ccc(Cl)cc1 + ClCl -> Clc1ccc(Cl)cc1 + CC(Cl)CCCl
Broken: C-C in CC(Cl)CCc1ccc(Cl)cc1 104.6, Cl-Cl in ClCl 57.8
Formed: C-Cl in Clc1ccc(Cl)cc1 96.9, C-Cl in CC(Cl)CCCl 85.4
ΔH = 162.4 - 182.3 = -19.9 kcal/mol

CN(C)c1ncc(S(C)(=O)=O)cn1 + ClCl -> Cl + CN(C)c1ncc(S(=O)(=O)CCl)cn1
Broken: H-C in CN(C)c1ncc(S(C)(=O)=O)cn1 103.8, Cl-Cl in ClCl 57.8
Formed: H-Cl in Cl 103.0, C-Cl in CN(C)c1ncc(S(=O)(=O)CCl)cn1 82.3
ΔH = 161.6 - 185.3 = -23.7 kcal/mol